Electron affinities of radicals, calculated (gas phase, 298.15 K, ±0.019 eV)

radical: anion; electron affinity (eV)
[NH]CC=CCCl: [NH-]CC=CCCl; 1.146
C#CCC=CCO[O]: C#CCC=CCO[O-]; 1.414
C#CC=CCO[O]: C#CC=CCO[O-]; 1.568
N#C[CH]C=CCO: N#C[CH-]C=CCO; 1.977
COCC=CC[O]: COCC=CC[O-]; 2.079
[O]CCC=CCCl: [O-]CCC=CCCl; 2.289
COC(=O)C=CC[O]: COC(=O)C=CC[O-]; 2.353
[CH2]C(=O)OC=CCCl: [CH2-]C(=O)OC=CCCl; 2.411
N#CCC=CC[O]: N#CCC=CC[O-]; 2.508
[O]CC=CCO: [O-]CC=CCO; 2.722
[NH]C(=O)C=CCO: [NH-]C(=O)C=CCO; 3.357
[C]#CCC=CCOO: [C-]#CCC=CCOO; 3.379
[C]#CC=CCOO: [C-]#CC=CCOO; 3.493